# Reaction enthalpies from bond strengths, computed (isolated molecules, 298.15 K, bond dissociation enthalpies in kcal/mol, from a machine-learned potential, ±0.5 kcal/mol)

CC1OC1C1CCC1 + ammonia (N) -> CC1OC1N + cyclobutane (C1CCC1): ΔH 7.5 kcal/mol
  broken: C-C in CC1OC1C1CCC1 97.4, N-H in ammonia (N) 107.2
  formed: C-N in CC1OC1N 97.3, C-H in cyclobutane (C1CCC1) 99.8

CP(C)C1OC1N + hydrogen bromide (Br) -> NBr + dimethylphosphinooxirane (CP(C)C1CO1): ΔH 29.1 kcal/mol
  broken: N-C in CP(C)C1OC1N 97.2, Br-H in hydrogen bromide (Br) 87.2
  formed: N-Br in NBr 52.1, C-H in dimethylphosphinooxirane (CP(C)C1CO1) 103.2

CSC1OC1C=O + chlorine (ClCl) -> CSC1(Cl)OC1C=O + hydrogen chloride (Cl): ΔH -27.9 kcal/mol
  broken: C-H in CSC1OC1C=O 98.1, Cl-Cl in chlorine (ClCl) 57.8
  formed: C-Cl in CSC1(Cl)OC1C=O 80.8, H-Cl in hydrogen chloride (Cl) 103.0